Deprotonation enthalpies (calculated, gas phase, 298.15 K, machine-learned potential, ±2 kJ/mol)

O=C(CCl)Nc1cccc(S)c1

ion formed: atom, deprotonation enthalpy (kJ/mol)
O=C(CCl)Nc1cccc([S-])c1: S, 1400.4
O=C(CCl)[N-]c1cccc(S)c1: N, 1424.6
O=C([CH-]Cl)Nc1cccc(S)c1: C, 1487.6

COC(O)(CF)Cc1ccc(C(F)(F)F)cc1

COC([O-])(CF)Cc1ccc(C(F)(F)F)cc1: O, 1453.2

NCNC(=O)Nc1ccc(N)cc1

NCNC(=O)[N-]c1ccc(N)cc1: N, 1455.9
NC[N-]C(=O)Nc1ccc(N)cc1: N, 1471.4
[NH-]c1ccc(NC(=O)NCN)cc1: N, 1486.3

NC(N)C(=O)OCBr

N[C-](N)C(=O)OCBr: C, 1506.7
[NH-]C(N)C(=O)OCBr: N, 1572.6

CCNC(=O)NCSC

CCNC(=O)[N-]CSC: N, 1480.5
CC[N-]C(=O)NCSC: N, 1484.0

COC(=O)CCC(C)CO

COC(=O)[CH-]CC(C)CO: C, 1504.5
COC(=O)CCC(C)C[O-]: O, 1554.2

O=C(C[N+](=O)[O-])Nc1cccc(CO)c1

O=C([CH-][N+](=O)[O-])Nc1cccc(CO)c1: C, 1351.7
O=C(C[N+](=O)[O-])[N-]c1cccc(CO)c1: N, 1390.4
O=C(C[N+](=O)[O-])Nc1cccc(C[O-])c1: O, 1515.9